# Calculated enthalpies of isomers (gas phase, 298.15 K, machine-learned potential, ±0.4 kcal/mol)

## C14H20N6O3S

isomer                                                     enthalpy above the lowest of these (kcal/mol)
COC(=O)N[C@@]12CCS[C@@H](NN)[C@H]1C[C@@H]2NC(=O)c1ccncn1   8.9
COC(=O)N[C@@]12CCS[C@@H](NN)[C@@H]1C[C@H]2NC(=O)c1ccncn1   3.2
COC(=O)N[C@@]12CCS[C@H](NN)[C@@H]1C[C@@H]2NC(=O)c1ccncn1   0.8
COC(=O)N[C@@]12CCS[C@@H](NN)[C@@H]1C[C@@H]2NC(=O)c1ccncn1  0.0

## C4H3F3OS

isomer                 enthalpy above the lowest of these (kcal/mol)
FC(F)(F)OC1=C[C@@H]1S  19.7
FC(F)(F)OC#CCS         12.6
FC(F)(F)O[C@@H]1C=C1S  7.3
FC(F)(F)OC=C=CS        0.0